Computed bond strengths (gas phase, 298.15 K, ±0.02 eV):

FC(F)(F)c1cccs1 (2-trifluoromethylthiophene):

{"bond": "C-C", "radicals_formed": "F[C](F)F + [c]1cccs1", "bond_dissociation_enthalpy_ev": 4.920}
{"bond": "C-H", "radicals_formed": "FC(F)(F)c1c[c]cs1 + [H] (hydrogen atom)", "bond_dissociation_enthalpy_ev": 5.042}
{"bond": "C-H", "radicals_formed": "FC(F)(F)c1[c]ccs1 + [H] (hydrogen atom)", "bond_dissociation_enthalpy_ev": 5.075}
{"bond": "C-F", "radicals_formed": "[F] (fluorine atom) + F[C](F)c1cccs1", "bond_dissociation_enthalpy_ev": 5.095}
{"bond": "C-H", "radicals_formed": "FC(F)(F)c1cc[c]s1 + [H] (hydrogen atom)", "bond_dissociation_enthalpy_ev": 5.122}

FC(F)c1cccs1 (2-difluoromethylthiophene):

{"bond": "C-H", "radicals_formed": "F[C](F)c1cccs1 + [H] (hydrogen atom)", "bond_dissociation_enthalpy_ev": 4.032}
{"bond": "C-F", "radicals_formed": "[F] (fluorine atom) + F[CH]c1cccs1", "bond_dissociation_enthalpy_ev": 4.586}
{"bond": "C-C", "radicals_formed": "F[CH]F + [c]1cccs1", "bond_dissociation_enthalpy_ev": 4.765}
{"bond": "C-H", "radicals_formed": "FC(F)c1[c]ccs1 + [H] (hydrogen atom)", "bond_dissociation_enthalpy_ev": 5.031}
{"bond": "C-H", "radicals_formed": "FC(F)c1c[c]cs1 + [H] (hydrogen atom)", "bond_dissociation_enthalpy_ev": 5.035}
{"bond": "C-H", "radicals_formed": "FC(F)c1cc[c]s1 + [H] (hydrogen atom)", "bond_dissociation_enthalpy_ev": 5.109}

NC(=O)c1cccs1 (2-carbamoylthiophene):

{"bond": "C-N", "radicals_formed": "[NH2] (amino radical) + O=[C]c1cccs1", "bond_dissociation_enthalpy_ev": 4.204}
{"bond": "C-C", "radicals_formed": "N[C]=O + [c]1cccs1", "bond_dissociation_enthalpy_ev": 4.582}
{"bond": "N-H", "radicals_formed": "[NH]C(=O)c1cccs1 + [H] (hydrogen atom)", "bond_dissociation_enthalpy_ev": 4.788}
{"bond": "C-H", "radicals_formed": "NC(=O)c1[c]ccs1 + [H] (hydrogen atom)", "bond_dissociation_enthalpy_ev": 4.963}
{"bond": "C-H", "radicals_formed": "NC(=O)c1c[c]cs1 + [H] (hydrogen atom)", "bond_dissociation_enthalpy_ev": 5.012}
{"bond": "C-H", "radicals_formed": "NC(=O)c1cc[c]s1 + [H] (hydrogen atom)", "bond_dissociation_enthalpy_ev": 5.097}